Effects of one substituent (computed, gas phase, 298.15 K, ±0.03 eV):

**Bond dissociation enthalpy**

substituent	molecule	product	bond dissociation enthalpy (eV)
vinyl	C=CCC#CCCO	C=C[CH]C#CCCO + [H]	3.414
mercapto	OCCC#CCS	OCCC#C[CH]S + [H]	3.658
carboxy	O=C(O)CC#CCCO	O=C(O)[CH]C#CCCO + [H]	3.673
methoxycarbonyl	COC(=O)CC#CCCO	COC(=O)[CH]C#CCCO + [H]	3.676
methoxy	COCC#CCCO	CO[CH]C#CCCO + [H]	3.706
carbamoyl	NC(=O)CC#CCCO	NC(=O)[CH]C#CCCO + [H]	3.742
bromo	OCCC#CCBr	OCCC#C[CH]Br + [H]	3.832
methyl	CCC#CCCO	C[CH]C#CCCO + [H]	3.840
aminomethyl	NCCC#CCCO	NC[CH]C#CCCO + [H]	3.899
H	CC#CCCO	[CH2]C#CCCO + [H]	3.953

**Hydrolysis of the C(=O)-O bond with O**

substituent	molecule	product	reaction enthalpy (eV)
carbamoyl	CC(C)CC(=O)OC(=O)CC(N)=O	CC(C)CC(=O)O + NC(=O)CC(=O)O	-0.458
H	CC(=O)OC(=O)CC(C)C	CC(=O)O + CC(C)CC(=O)O	-0.451
isopropyl	CC(C)CC(=O)OC(=O)CC(C)C	CC(C)CC(=O)O + CC(C)CC(=O)O	-0.441
silyl	CC(C)CC(=O)OC(=O)C[SiH3]	CC(C)CC(=O)O + O=C(O)C[SiH3]	-0.394
4-aminophenyl	CC(C)CC(=O)OC(=O)Cc1ccc(N)cc1	CC(C)CC(=O)O + Nc1ccc(CC(=O)O)cc1	-0.371
4-methylphenyl	Cc1ccc(CC(=O)OC(=O)CC(C)C)cc1	CC(C)CC(=O)O + Cc1ccc(CC(=O)O)cc1	-0.344